## Reaction energies (calculated, isolated molecules, 298.15 K, machine-learned potential, ±3 kJ/mol)

{"reaction": "CC(C)C1CC(N)OC1=O + C (methane) -> CC1CC(N)OC1=O + CCC (propane)", "type": "exchange of groups with methane", "delta_h_kj_per_mol": 17, "gibbs_energy_of_reaction_kj_per_mol": 9}
{"reaction": "CC(C)C1CC(N)OC1=O + ClCl (chlorine) -> CC(C)(Cl)C1CC(N)OC1=O + Cl (hydrogen chloride)", "type": "chlorination of a saturated carbon", "delta_h_kj_per_mol": -136, "gibbs_energy_of_reaction_kj_per_mol": -131}
{"reaction": "CC(C)C1CC(O)C(=O)O1 + ClCl (chlorine) -> CC(C)C1(Cl)CC(O)C(=O)O1 + Cl (hydrogen chloride)", "type": "chlorination of a saturated carbon", "delta_h_kj_per_mol": -133, "gibbs_energy_of_reaction_kj_per_mol": -129}
{"reaction": "CC(C)C1CC(O)C(=O)O1 -> CC(C)C1CC(=O)C(=O)O1 + [H][H] (hydrogen)", "type": "loss of hydrogen from the alcohol", "delta_h_kj_per_mol": 97, "gibbs_energy_of_reaction_kj_per_mol": 59}
{"reaction": "CC(C)C1CC(S(C)(=O)=O)C(=O)O1 + ClCl (chlorine) -> CC(CCl)C1CC(S(C)(=O)=O)C(=O)O1 + Cl (hydrogen chloride)", "type": "chlorination of a saturated carbon", "delta_h_kj_per_mol": -116, "gibbs_energy_of_reaction_kj_per_mol": -113}
{"reaction": "CC(C)C1CC(S(C)(=O)=O)C(=O)O1 + ClCl (chlorine) -> CC(C)C1CC(S(=O)(=O)CCl)C(=O)O1 + Cl (hydrogen chloride)", "type": "chlorination of a saturated carbon", "delta_h_kj_per_mol": -94, "gibbs_energy_of_reaction_kj_per_mol": -90}
{"reaction": "CC(C)C1CC([N+](=O)[O-])OC1=O + C (methane) -> CC1CC([N+](=O)[O-])OC1=O + CCC (propane)", "type": "exchange of groups with methane", "delta_h_kj_per_mol": 18, "gibbs_energy_of_reaction_kj_per_mol": 10}
{"reaction": "CC(C)C1CC([N+](=O)[O-])OC1=O + 3 [H][H] (hydrogen) -> CC(C)C1CC(N)OC1=O + 2 O (water)", "type": "reduction of the nitro group with hydrogen", "delta_h_kj_per_mol": -466, "gibbs_energy_of_reaction_kj_per_mol": -452}